Distorted molecules: calculated positions (Å) and forces (eV/Å, ±0.009); atoms in the order of the SMILES, hydrogens last

C#C/C=C/N[C@H](C)C=C:

Energy above the relaxed shape: 4.54 eV

20
positions, forces
C -1.40 -3.81 -1.60 -1.19 -2.96 -0.57
C -1.07 -2.87 -0.93 0.37 2.64 0.28
C -0.67 -1.63 -0.38 -0.31 1.33 -1.30
C -1.05 -0.37 -0.91 -0.13 -4.98 2.37
N -0.82 0.79 -0.30 6.04 -8.78 6.17
C 0.22 0.82 0.84 -5.62 4.58 -0.70
C -0.04 2.35 1.30 -1.78 -10.36 9.60
C 1.63 0.85 0.49 -1.58 -2.15 5.59
C 2.12 0.42 -0.59 -5.28 0.78 -4.56
H -1.87 -4.77 -1.80 0.44 0.74 -0.25
H 0.01 -1.76 0.42 0.64 0.48 0.55
H -1.91 -0.46 -1.52 -0.56 0.43 -1.41
H -1.14 1.45 -0.74 -3.46 9.43 -4.83
H -0.33 0.16 1.68 2.20 1.04 -1.82
H -1.03 2.40 1.75 -0.87 -0.26 -0.54
H 0.43 2.40 2.31 0.90 0.68 -0.86
H 0.01 3.08 0.78 1.76 8.33 -6.93
H 2.13 0.78 1.46 0.75 0.53 -0.44
H 3.05 0.33 -0.72 6.91 -0.79 -1.12
H 1.45 0.47 -1.48 0.76 -0.71 0.76

O=[N+]([O-])/C=[O+]\[O-]:

Energy above the relaxed shape: 2.22 eV

7
positions, forces
O -0.14 1.17 1.19 -1.87 0.39 5.39
N 0.20 0.88 0.15 3.56 2.95 -8.22
O 0.74 1.81 -0.73 -1.68 -3.78 2.30
C 0.08 -0.50 -0.50 4.17 13.09 -5.15
O -0.28 -1.35 0.07 -5.38 -13.17 7.37
O -0.83 -1.59 1.38 0.58 0.59 -0.44
H 0.26 -0.44 -1.54 0.61 -0.07 -1.24